Calculated conformers (gas phase, atoms numbered as in the SMILES, hydrogens last, from a machine-learned potential, ±0.004 eV)

CS(=O)(=O)[C@@]12C[C@@H]3OCOC[C@H]3[C@H]1CSCS2

conformer: shape | energy above the lowest (eV)
- 1: C1-S2-C5-C6 51°; S2 on C5 axial; C6 on C5 equatorial; C12 on C13 equatorial; C6 on C7 equatorial; C13 on C12 equatorial | 0.000
- 2: C1-S2-C5-C6 142° | 0.040
- 3: C1-S2-C5-C6 152°; S2 on C5 axial; C6 on C5 equatorial; C12 on C13 equatorial; C6 on C7 equatorial; C13 on C12 equatorial | 0.127
- 4: C1-S2-C5-C6 49° | 0.168
- 5: C1-S2-C5-C6 54° | 0.232

CS(=O)(=O)[C@@]12C[C@H]3OCOC[C@@H]3[C@@H]1CSCS2

conformer: shape; energy above the lowest (eV)
- 1: C1-S2-C5-C6 59°; 0.000
- 2: C1-S2-C5-C6 61°; 0.073
- 3: C1-S2-C5-C6 168°; 0.126
- 4: C1-S2-C5-C6 -67°; 0.143
- 5: C1-S2-C5-C6 60°; 0.221

CS(=O)(=O)[C@@]12C[C@H]3OCOC[C@@H]3[C@H]1CSCS2

conformer: shape | energy above the lowest (eV)
- 1: C1-S2-C5-C6 63°; S2 on C5 axial; C6 on C5 equatorial; C12 on C13 equatorial; C6 on C7 equatorial; C13 on C12 equatorial | 0.000
- 2: C1-S2-C5-C6 -62°; S2 on C5 axial; C6 on C5 equatorial; C12 on C13 equatorial; C6 on C7 equatorial; C13 on C12 equatorial | 0.161
- 3: C1-S2-C5-C6 65° | 0.171
- 4: C1-S2-C5-C6 164° | 0.205
- 5: C1-S2-C5-C6 63° | 0.243

CS(=O)(=O)[C@@]12CC[C@H](Br)[C@@H]1OC[C@@H]2CCO

- 1: C1-S2-C5-C6 -171°; C12-C13-C14-C15 173°; C13-C14-C15-O16 -57°; C14-C15-O16-H33 93°; hydrogen bond O16-H···O4 1.99 Å | 0.000
- 2: C1-S2-C5-C6 -174°; C12-C13-C14-C15 170°; C13-C14-C15-O16 -53°; C14-C15-O16-H33 98°; hydrogen bond O16-H···O4 2.02 Å | 0.022
- 3: C1-S2-C5-C6 -170°; C12-C13-C14-C15 162°; C13-C14-C15-O16 70°; C14-C15-O16-H33 -84°; hydrogen bond O16-H···O3 1.90 Å | 0.050
- 4: C1-S2-C5-C6 -57°; C12-C13-C14-C15 164°; C13-C14-C15-O16 78°; C14-C15-O16-H33 -86°; hydrogen bond O16-H···O4 1.86 Å | 0.126
- 5: C1-S2-C5-C6 -180°; C12-C13-C14-C15 82°; C13-C14-C15-O16 -61°; C14-C15-O16-H33 -178° | 0.146